Computed proton affinities (gas phase, 298.15 K, from a machine-learned potential, ±0.4 kcal/mol)

Fc1nnoc1Br

| ion formed | atom | proton affinity (kcal/mol) |
| --- | --- | --- |
| Fc1[nH+]noc1Br | N | 180.3 |
| Fc1n[nH+]oc1Br | N | 177.6 |

Fc1nnoc1Cl

| ion formed | atom | proton affinity (kcal/mol) |
| --- | --- | --- |
| Fc1[nH+]noc1Cl | N | 178.7 |
| Fc1n[nH+]oc1Cl | N | 176.0 |